Bond strengths, computed (isolated molecules, 298.15 K, some bonds left out, machine-learned potential, ±0.02 eV)

CC(=O)OOC(=O)Cc1ccc(C(F)(F)F)cc1:

bond: radicals formed, bond dissociation enthalpy (eV)
C-F: CC(=O)OOC(=O)Cc1ccc([C](F)F)cc1 + [F], 5.177
C-H: CC(=O)OOC(=O)Cc1c[c]c(C(F)(F)F)cc1 + [H], 4.948
C-H: CC(=O)OOC(=O)Cc1[c]cc(C(F)(F)F)cc1 + [H], 4.915
C-C: CC(=O)OOC(=O)Cc1cc[c]cc1 + F[C](F)F, 4.799
C-H: [CH2]C(=O)OOC(=O)Cc1ccc(C(F)(F)F)cc1 + [H], 4.309
C-C: [CH2]C(=O)OOC(C)=O + FC(F)(F)c1cc[c]cc1, 4.304
C-O: C[C]=O + [O]OC(=O)Cc1ccc(C(F)(F)F)cc1, 3.756
C-H: CC(=O)OOC(=O)[CH]c1ccc(C(F)(F)F)cc1 + [H], 3.710
C-O: CC(=O)O[O] + O=[C]Cc1ccc(C(F)(F)F)cc1, 3.709
O-O: CC([O])=O + [O]C(=O)Cc1ccc(C(F)(F)F)cc1, 1.539

CC(=O)OOC(=O)Cc1ccc(Cl)cc1:

C-H: CC(=O)OOC(=O)Cc1c[c]c(Cl)cc1 + [H], 4.968
C-H: CC(=O)OOC(=O)Cc1[c]cc(Cl)cc1 + [H], 4.900
C-C: [CH2]C(=O)OOC(C)=O + Clc1cc[c]cc1, 4.318
C-H: [CH2]C(=O)OOC(=O)Cc1ccc(Cl)cc1 + [H], 4.309
C-Cl: CC(=O)OOC(=O)Cc1cc[c]cc1 + [Cl], 4.210
C-O: C[C]=O + [O]OC(=O)Cc1ccc(Cl)cc1, 3.747
C-O: CC(=O)O[O] + O=[C]Cc1ccc(Cl)cc1, 3.709
C-H: CC(=O)OOC(=O)[CH]c1ccc(Cl)cc1 + [H], 3.659
O-O: CC([O])=O + [O]C(=O)Cc1ccc(Cl)cc1, 1.527

CC(=O)OOC(=O)Cc1ccc(F)cc1:

C-F: CC(=O)OOC(=O)Cc1cc[c]cc1 + [F], 5.492
C-H: CC(=O)OOC(=O)Cc1c[c]c(F)cc1 + [H], 5.000
C-H: CC(=O)OOC(=O)Cc1[c]cc(F)cc1 + [H], 4.912
C-C: [CH2]C(=O)OOC(C)=O + Fc1cc[c]cc1, 4.324
C-H: [CH2]C(=O)OOC(=O)Cc1ccc(F)cc1 + [H], 4.314
C-H: CC(=O)OOC(=O)[CH]c1ccc(F)cc1 + [H], 3.766
C-O: C[C]=O + [O]OC(=O)Cc1ccc(F)cc1, 3.744
C-O: CC(=O)O[O] + O=[C]Cc1ccc(F)cc1, 3.710
O-O: CC([O])=O + [O]C(=O)Cc1ccc(F)cc1, 1.524

CC(=O)OOC(=O)Cc1cccs1:

C-H: CC(=O)OOC(=O)Cc1cc[c]s1 + [H], 5.108
C-H: CC(=O)OOC(=O)Cc1[c]ccs1 + [H], 5.027
C-H: CC(=O)OOC(=O)Cc1c[c]cs1 + [H], 5.009
C-C: [CH2]C(=O)OOC(C)=O + [c]1cccs1, 4.464
C-H: [CH2]C(=O)OOC(=O)Cc1cccs1 + [H], 4.310
C-O: C[C]=O + [O]OC(=O)Cc1cccs1, 3.735
C-O: CC(=O)O[O] + O=[C]Cc1cccs1, 3.682
C-H: CC(=O)OOC(=O)[CH]c1cccs1 + [H], 3.482
O-O: CC([O])=O + [O]C(=O)Cc1cccs1, 1.501

CCC(=O)OOC(C)=O:

C-H: [CH2]CC(=O)OOC(C)=O + [H], 4.431
C-H: [CH2]C(=O)OOC(=O)CC + [H], 4.308
C-H: C[CH]C(=O)OOC(C)=O + [H], 4.081
C-C: [CH3] + [CH2]C(=O)OOC(C)=O, 3.792
C-O: CC[C]=O + CC(=O)O[O], 3.714
C-O: CCC(=O)O[O] + C[C]=O, 3.712
O-O: CCC([O])=O + CC([O])=O, 1.525

CCCC(=O)OOC(C)=O:

C-H: [CH2]CCC(=O)OOC(C)=O + [H], 4.414
C-H: [CH2]C(=O)OOC(=O)CCC + [H], 4.328
C-H: C[CH]CC(=O)OOC(C)=O + [H], 4.308
C-H: CC[CH]C(=O)OOC(C)=O + [H], 4.119
C-C: [CH3] + [CH2]CC(=O)OOC(C)=O, 3.927
C-C: [CH2]C + [CH2]C(=O)OOC(C)=O, 3.767
C-O: CCC[C]=O + CC(=O)O[O], 3.734
C-O: CCCC(=O)O[O] + C[C]=O, 3.732
O-O: CCCC([O])=O + CC([O])=O, 1.539

COCC(=O)OOC(C)=O:

C-H: [CH2]C(=O)OOC(=O)COC + [H], 4.309
C-H: [CH2]OCC(=O)OOC(C)=O + [H], 4.250
C-H: CO[CH]C(=O)OOC(C)=O + [H], 3.810
C-O: COCC(=O)O[O] + C[C]=O, 3.723
C-O: [CH3] + CC(=O)OOC(=O)C[O], 3.722
C-O: COC[C]=O + CC(=O)O[O], 3.637
C-O: C[O] + [CH2]C(=O)OOC(C)=O, 3.438
O-O: COCC([O])=O + CC([O])=O, 1.537

COCCC(=O)OOC(C)=O:

C-H: [CH2]C(=O)OOC(=O)CCOC + [H], 4.358
C-H: [CH2]OCCC(=O)OOC(C)=O + [H], 4.194
C-H: CO[CH]CC(=O)OOC(C)=O + [H], 4.179
C-H: COC[CH]C(=O)OOC(C)=O + [H], 4.172
C-O: COCCC(=O)O[O] + C[C]=O, 3.741
C-O: C[O] + [CH2]CC(=O)OOC(C)=O, 3.740
C-O: COCC[C]=O + CC(=O)O[O], 3.739
C-O: [CH3] + CC(=O)OOC(=O)CC[O], 3.674
C-C: [CH2]OC + [CH2]C(=O)OOC(C)=O, 3.645
O-O: COCCC([O])=O + CC([O])=O, 1.537